**Conformers of COc1ccc(COC(=S)C[SiH3])cc1 (computed, isolated molecules, atoms numbered as in the SMILES, hydrogens last, from a machine-learned potential, ±0.1 kcal/mol)**

conformer,shape,relative energy (kcal/mol)
1,C1-O2-C3-C4 -1°; C5-C6-C7-O8 117°; C6-C7-O8-C9 -82°; C7-O8-C9-S10 -6°; O8-C9-C11-Si12 -88°,0.00
2,C1-O2-C3-C4 0°; C5-C6-C7-O8 101°; C6-C7-O8-C9 177°; C7-O8-C9-S10 1°; O8-C9-C11-Si12 90°,0.22
3,C1-O2-C3-C4 -179°; C5-C6-C7-O8 125°; C6-C7-O8-C9 -79°; C7-O8-C9-S10 -6°; O8-C9-C11-Si12 -86°,0.26
4,C1-O2-C3-C4 179°; C5-C6-C7-O8 -92°; C6-C7-O8-C9 -179°; C7-O8-C9-S10 -1°; O8-C9-C11-Si12 -85°,0.30
5,C1-O2-C3-C4 -179°; C5-C6-C7-O8 120°; C6-C7-O8-C9 175°; C7-O8-C9-S10 2°; O8-C9-C11-Si12 82°,0.56